# Computed electron affinities of radicals (gas phase, 298.15 K, ±0.5 kcal/mol)

radical	anion	electron affinity (kcal/mol)
C1CC2CC2CC[N]1	C1CC2CC2CC[N-]1	18.2
CC(=O)[C]1NCCC1N	CC(=O)[C-]1NCCC1N	24.7
CC(=O)C1[N]CCC1N	CC(=O)C1[N-]CCC1N	30.3
CC(=O)C1NCCC1[NH]	CC(=O)C1NCCC1[NH-]	34.8
N#C[C]1CCC1CCO	N#C[C-]1CCC1CCO	37.2
[CH2]C(=O)C1NCCC1N	[CH2-]C(=O)C1NCCC1N	50.5
N#CC1CCC1CC[O]	N#CC1CCC1CC[O-]	54.9
[C]#Cc1nc(C)nn1C	[C-]#Cc1nc(C)nn1C	83.9